Calculated bonds broken and formed (isolated molecules, 298.15 K, bond dissociation enthalpies in kJ/mol, from a machine-learned potential, ±2 kJ/mol)

COC(=O)COC(C)=N + S → CS + COC(=O)COC=N; broken C-C in COC(=O)COC(C)=N 406, S-H in S 380; formed C-S in CS 311, C-H in COC(=O)COC=N 430; ΔH 786 - 741 = 45 kJ/mol